**Interaction energies of CB(C)CCCl and Br (hydrogen bromide), Cl···Br (calculated, isolated molecules, molecules kept rigid in the shapes that they have in contact, zero with the same shapes far apart, ±0.004 eV)**

distance (Å): interaction energy (eV)
3.42: -0.104
3.62: -0.175
3.82: -0.191
4.02: -0.181
4.22: -0.161
4.52: -0.127
4.82: -0.097
5.32: -0.061
5.82: -0.038
6.82: -0.016
7.82: -0.007
9.82: -0.002